Conformers (computed, gas phase, atoms numbered as in the SMILES, hydrogens last, from a machine-learned potential, ±0.4 kJ/mol)

CC#C[C@@H](N)C(=O)NCCOC:

conformer: shape, relative energy (kJ/mol)
1: C3-C4-N5-H17 -159°; C3-C4-C6-O7 79°; C4-C6-N8-C9 172°; C6-N8-C9-C10 -86°; N8-C9-C10-O11 -65°, 0.00
2: C3-C4-N5-H17 -77°; C3-C4-C6-O7 47°; C4-C6-N8-C9 -174°; C6-N8-C9-C10 96°; N8-C9-C10-O11 64°, 0.36
3: C3-C4-N5-H17 40°; C3-C4-C6-O7 41°; C4-C6-N8-C9 -179°; C6-N8-C9-C10 -118°; N8-C9-C10-O11 -62°, 0.55
4: C3-C4-N5-H17 165°; C3-C4-C6-O7 -159°; C4-C6-N8-C9 180°; C6-N8-C9-C10 -166°; N8-C9-C10-O11 -52°, 2.31
5: C3-C4-N5-H17 -157°; C3-C4-C6-O7 80°; C4-C6-N8-C9 177°; C6-N8-C9-C10 -81°; N8-C9-C10-O11 -178°, 4.95

C1CNCCN1:

1: differs in other angles, 0.00
2: differs in other angles, 2.34
3: differs in other angles, 6.18
4: differs in other angles, 26.98

C=C[C@@H](OC/C=C/C1CC1)C(N)=O:

1: C1-C2-C3-O4 126°; C2-C3-O4-C5 -68°; C3-O4-C5-C6 -66°; O4-C5-C6-C7 119°; C6-C7-C8-C9 -147°, 0.00
2: C1-C2-C3-O4 -2°; C2-C3-O4-C5 -87°; C3-O4-C5-C6 -72°; O4-C5-C6-C7 119°; C6-C7-C8-C9 91°, 3.47
3: C1-C2-C3-O4 5°; C2-C3-O4-C5 -158°; C3-O4-C5-C6 -177°; O4-C5-C6-C7 122°; C6-C7-C8-C9 92°, 5.39
4: C1-C2-C3-O4 -6°; C2-C3-O4-C5 -85°; C3-O4-C5-C6 176°; O4-C5-C6-C7 -119°; C6-C7-C8-C9 -46°, 8.18
5: C1-C2-C3-O4 137°; C2-C3-O4-C5 -158°; C3-O4-C5-C6 73°; O4-C5-C6-C7 -117°; C6-C7-C8-C9 31°, 11.07

C=C[C@@H](OC/C=C\C1CC1)C(N)=O:

1: C1-C2-C3-O4 4°; C2-C3-O4-C5 -159°; C3-O4-C5-C6 -169°; O4-C5-C6-C7 116°; C6-C7-C8-C9 143°, 0.00
2: C1-C2-C3-O4 4°; C2-C3-O4-C5 -142°; C3-O4-C5-C6 -64°; O4-C5-C6-C7 102°; C6-C7-C8-C9 -128°, 0.87
3: C1-C2-C3-O4 124°; C2-C3-O4-C5 -74°; C3-O4-C5-C6 -67°; O4-C5-C6-C7 -21°; C6-C7-C8-C9 -162°, 3.62
4: C1-C2-C3-O4 4°; C2-C3-O4-C5 -157°; C3-O4-C5-C6 -174°; O4-C5-C6-C7 -104°; C6-C7-C8-C9 44°, 7.59
5: C1-C2-C3-O4 3°; C2-C3-O4-C5 -158°; C3-O4-C5-C6 -174°; O4-C5-C6-C7 127°; C6-C7-C8-C9 77°, 10.03